Calculated conformers of C=C[C@H](COC)OC/C=C\Cl (isolated molecules, atoms numbered as in the SMILES, hydrogens last, ±0.4 kJ/mol):

| conformer | shape | relative energy (kJ/mol) |
| --- | --- | --- |
| 1 | C1-C2-C3-C4 -125°; C2-C3-C4-O5 62°; C3-C4-O5-C6 180°; C2-C3-O7-C8 -76°; C3-O7-C8-C9 -78° | 0.0 |
| 2 | C1-C2-C3-C4 -116°; C2-C3-C4-O5 171°; C3-C4-O5-C6 93°; C2-C3-O7-C8 -74°; C3-O7-C8-C9 178° | 4.5 |
| 3 | C1-C2-C3-C4 -119°; C2-C3-C4-O5 -51°; C3-C4-O5-C6 -86°; C2-C3-O7-C8 -66°; C3-O7-C8-C9 -174° | 5.2 |
| 4 | C1-C2-C3-C4 -108°; C2-C3-C4-O5 171°; C3-C4-O5-C6 179°; C2-C3-O7-C8 -160°; C3-O7-C8-C9 163° | 6.9 |